Geometry (calculated, isolated molecules, Å, at the energy minimum)

CCN([C@@H]1CCC[C@@H]2OCNC[C@@H]21)[C@H]1CC[C@@H]2CO[C@H]2CCO1, C18H32N2O3

55
CCN([C@@H]1CCC[C@@H]2OCNC[C@@H]21)[C@H]1CC[C@@H]2CO[C@H]2CCO1
H 2.679 -0.917 1.513
H -4.099 0.502 -1.683
C 1.636 1.466 0.608
C -3.639 2.261 0.646
C -1.112 2.267 1.015
H 2.842 -1.022 -3.447
C 2.897 -0.671 -1.443
H -3.421 2.723 -0.321
H 2.692 3.234 -0.013
H -5.569 3.444 0.603
C -4.174 0.842 0.429
H 0.711 -3.282 -1.032
H -1.730 -0.609 -1.450
H 3.484 -2.996 0.198
H 0.946 3.387 -0.169
H -0.054 -1.388 0.273
C -5.096 2.557 1.020
H 0.861 -1.073 -1.871
O -1.716 -0.057 0.543
H -0.557 0.478 2.043
H -2.549 3.551 1.946
H 2.780 0.399 -1.600
C 0.901 -0.861 0.245
C -3.691 0.064 -0.771
H -4.025 -0.973 -0.715
H 1.552 1.762 1.662
O -5.531 1.346 0.360
C 1.779 2.698 -0.274
C -2.502 2.509 1.617
C 1.712 -2.844 -1.040
C 2.450 -3.347 0.198
C 1.671 -1.336 1.482
H 4.278 -2.920 -1.797
H 1.839 2.405 -1.321
H 3.844 -3.109 -3.508
H -2.640 1.893 2.510
H 3.642 -0.806 -0.655
H 2.481 -4.436 0.161
H -1.848 1.120 -1.158
C -0.687 0.796 0.996
H 2.563 0.904 0.539
C 1.764 -2.859 1.470
H -5.279 2.503 2.097
C 1.561 -1.315 -1.065
N 0.535 0.571 0.223
C 3.530 -2.684 -2.559
H 2.308 -3.214 2.346
H 0.757 -3.281 1.528
H -0.373 2.815 1.599
H -4.055 0.251 1.341
H 1.158 -0.996 2.384
N 3.446 -1.256 -2.667
H -1.078 2.680 0.006
C -2.171 0.145 -0.794
O 2.299 -3.323 -2.248

Rotational constants (GHz): 0.509, 0.134, 0.125

CCN([C@@H]1Cc2nnccc2[C@@H](C#N)N1)[C@@H](CCO)OC, C14H21N5O2

42
CCN([C@@H]1Cc2nnccc2[C@@H](C#N)N1)[C@@H](CCO)OC
H -1.362 -0.972 2.179
H 2.824 -1.772 -1.700
N -1.101 -2.242 -4.345
H -1.992 2.708 2.236
C -0.282 -0.881 2.013
C 2.596 0.247 -2.162
N 3.049 1.263 -2.480
N 1.483 -0.948 -0.345
C -2.889 1.153 1.080
H -1.170 -1.683 -0.363
H 0.178 -1.637 3.974
C 0.942 -1.485 -2.657
C -1.813 1.657 2.014
C 1.240 -1.987 -3.905
C 1.732 2.413 1.894
H 1.508 -0.756 3.209
H -3.542 1.658 -0.692
C -0.842 -0.845 -0.982
H -1.864 1.115 2.959
H 0.149 0.131 3.884
C -0.410 1.553 1.431
H 0.449 0.854 -0.782
H -2.762 0.084 0.885
H 2.180 -0.558 0.279
H 1.710 2.993 0.966
C 0.428 -0.776 3.354
C 0.173 -2.358 -4.714
N 0.039 0.219 1.113
O 0.429 2.190 2.382
H 2.268 2.972 2.655
N -1.388 -1.748 -3.146
O -2.795 1.887 -0.137
C 2.016 -1.039 -1.691
H -1.691 -0.180 -1.131
H 2.261 -2.088 -4.250
H -0.376 2.124 0.498
H 0.329 -2.764 -5.703
H 0.038 -1.796 1.517
H 2.254 1.472 1.706
H -3.868 1.297 1.541
C -0.408 -1.380 -2.315
C 0.282 -0.101 -0.267

Rotational constants (GHz): 0.477, 0.212, 0.181

CCN([C@@H]1Cc2nnccc2[C@@H](C#N)N1)[C@H](CCO)OC, C14H21N5O2

42
CCN([C@@H]1Cc2nnccc2[C@@H](C#N)N1)[C@H](CCO)OC
C 2.067 1.651 2.311
N -3.828 0.008 1.520
C -3.761 -2.548 0.520
C -0.372 -0.090 0.171
H 2.573 1.429 3.250
H -1.178 -3.343 0.259
H 0.148 2.523 0.027
H -1.821 1.416 0.697
C -2.697 -0.490 1.014
C -1.509 0.429 1.037
C -1.307 -2.307 -0.056
H -0.641 0.066 -0.879
O 0.021 3.149 -0.700
H 4.099 -0.318 -1.357
H 2.298 -0.365 1.561
N -0.195 -1.525 0.448
C 1.509 0.381 1.695
H 2.707 1.118 -0.327
H 3.497 -1.925 -1.817
H -1.174 0.529 2.071
H 0.663 -1.819 -0.007
O 2.090 -0.708 -1.032
C 3.264 -0.864 -1.805
N -4.932 -0.729 1.550
C 1.786 0.649 -0.697
C -1.377 -2.312 -1.542
C -4.901 -1.968 1.062
H 0.780 -0.069 2.363
H 2.063 1.367 -2.685
C 1.105 2.918 -1.578
C 1.305 1.444 -1.903
H 0.386 1.020 -2.307
N -1.390 -2.295 -2.699
N 0.852 0.659 0.406
H 1.266 2.363 2.508
H 0.888 3.469 -2.491
H 2.788 2.134 1.651
H 2.034 3.327 -1.160
H -5.837 -2.506 1.118
H -3.782 -3.557 0.131
C -2.612 -1.787 0.502
H 3.124 -0.523 -2.831

Rotational constants (GHz): 0.486, 0.214, 0.187

CCN([C@@H]1Cc2nnccc2[C@H](C#N)N1)[C@H](CCO)OC, C14H21N5O2

42
CCN([C@@H]1Cc2nnccc2[C@H](C#N)N1)[C@H](CCO)OC
H -0.012 4.028 -1.092
C 0.392 -1.589 0.394
H -2.284 -0.966 0.235
C -0.612 3.141 -1.276
N 2.444 -3.648 2.600
C -3.354 0.405 -0.997
N -0.917 0.348 -0.575
C 0.046 -0.101 0.406
H 0.153 0.785 -4.457
H 1.918 -1.147 4.794
C -2.131 -0.453 -0.713
H 1.594 2.163 -3.100
H -3.257 0.963 -1.927
N -0.520 0.725 5.102
H -0.527 -2.175 0.359
H 0.959 0.484 0.227
H -1.195 2.897 -0.388
N -0.512 0.204 1.729
H -2.025 -1.226 -1.485
C 1.181 -1.203 2.771
H -3.508 1.117 -0.188
C 2.480 -2.932 3.722
C -0.365 0.851 -1.814
O 1.945 1.589 -3.789
H -1.219 1.015 -2.482
C 0.515 0.156 2.758
H -0.912 1.134 1.687
H -1.295 3.331 -2.108
C 0.632 -0.049 -2.531
H 0.981 -1.855 -0.482
N 1.777 -3.178 1.553
C 1.048 0.502 -3.888
C 1.867 -1.693 3.861
C 1.153 -1.999 1.623
H 1.564 -0.270 -4.457
C -0.079 0.465 4.066
O 0.287 2.093 -1.596
H 1.527 -0.183 -1.921
H -4.240 -0.223 -1.080
H 1.306 0.904 2.590
H 3.030 -3.383 4.535
H 0.164 -1.027 -2.667

Rotational constants (GHz): 0.453, 0.188, 0.161

CCN(CC#C[Si](C)(C)C)[C@@H]1[C@@H](CCO)CCCN[C@@H]1P(C)C, C18H37N2OPSi

60
CCN(CC#C[Si](C)(C)C)[C@@H]1[C@@H](CCO)CCCN[C@@H]1P(C)C
H 0.503 -0.929 2.138
H 0.140 -2.741 1.096
H -4.071 1.743 -4.171
H -2.431 2.345 -3.919
H -0.010 1.465 3.195
C -1.719 0.049 1.160
H -3.004 -0.562 -5.962
C 2.105 0.406 1.748
H 4.249 0.105 3.701
H 4.981 1.022 2.371
C -2.862 0.810 0.503
H -1.713 -1.605 -5.358
H 1.955 -1.015 -1.699
C -2.118 -0.593 -5.326
C 0.531 3.084 1.852
C -1.020 -0.205 -2.564
H 3.882 -2.787 2.734
C 1.228 -0.454 -1.108
H 2.112 -3.536 -0.281
H 2.386 2.730 2.876
H 2.047 0.601 2.829
H -0.672 -2.289 -0.401
H -1.373 0.080 -5.750
H 1.204 -3.155 -1.746
H -3.452 1.959 -2.534
O -3.333 1.943 1.227
C 1.110 -3.430 -0.696
H -1.344 2.241 2.370
H 2.271 -2.770 2.014
H 3.358 1.713 0.792
H 0.326 3.904 2.545
H -1.629 -0.886 0.608
C -0.328 1.879 2.232
C -3.183 1.650 -3.544
C -0.367 0.770 1.165
H 0.221 3.421 0.860
C 0.780 -0.255 1.320
N 2.380 1.665 1.047
H -1.996 -0.221 2.186
C 0.312 -2.390 0.076
H -4.731 -1.238 -3.436
N 1.025 -1.128 0.167
H -3.432 -2.298 -2.879
C -3.802 -1.272 -2.863
H -0.247 1.253 0.190
H -3.752 1.626 2.029
C 0.005 -0.288 -1.912
H -2.528 1.195 -0.459
H 0.605 -4.395 -0.656
H 1.669 0.522 -0.907
H 5.597 -0.575 2.769
C 4.690 0.026 2.706
H -3.692 0.122 0.315
Si -2.541 -0.099 -3.579
P 3.537 -0.750 1.487
H 2.534 3.705 1.410
C 2.029 2.839 1.840
H 2.599 -1.829 3.489
C 3.010 -2.165 2.534
H -4.035 -1.013 -1.830

Rotational constants (GHz): 0.311, 0.135, 0.113

CCN(CC#C[Si](C)(C)C)[C@@H]1[C@H](CCO)CCCN[C@@H]1P(C)C, C18H37N2OPSi

60
CCN(CC#C[Si](C)(C)C)[C@@H]1[C@H](CCO)CCCN[C@@H]1P(C)C
H -0.194 -2.010 -1.431
N -1.862 -0.903 -1.107
H 0.210 5.137 1.501
H 2.447 0.276 1.547
H 0.455 -0.150 -2.495
C 1.294 2.658 -0.232
C -2.445 0.437 0.919
H -3.341 0.849 1.389
H -1.707 0.283 2.933
O 2.538 -2.443 2.044
H 1.980 0.722 -2.401
H 0.374 0.421 2.019
C -0.740 -1.675 -0.551
H 1.835 -0.677 -3.466
H 2.297 -2.011 1.199
H -0.116 0.275 -0.221
C 0.321 -1.595 2.732
H -2.336 -5.044 -0.989
C -1.633 -0.277 1.998
H 1.885 -2.384 3.944
C 2.383 0.306 0.461
H 0.065 -5.286 0.342
C 0.163 -0.683 0.228
C -0.517 4.833 0.747
H 3.403 0.205 0.091
C 1.502 5.382 -1.496
H -0.098 -2.563 2.452
H -1.545 4.382 -2.342
H 3.101 -1.248 -1.390
C 1.836 1.613 0.072
H 0.961 6.275 -1.816
H -1.550 2.776 -1.602
H 0.655 -4.209 -0.933
C -2.921 -0.493 -0.191
C 1.539 -0.267 -2.500
C -0.910 3.557 -2.014
C -0.131 -0.508 1.736
C 0.276 -4.246 0.091
H -3.166 -3.519 -1.265
H 2.013 4.967 -2.365
Si 0.337 4.133 -0.754
C 1.800 -1.774 3.045
H -2.105 -1.245 2.187
H -1.629 -3.858 -2.099
H -1.178 4.092 1.198
H -1.116 5.706 0.484
H 1.682 -2.222 -1.595
H -2.276 -1.434 -1.861
N 1.619 -0.866 -0.014
H -0.411 3.144 -2.892
P -1.277 -3.281 0.277
C -2.184 -3.979 -1.165
H -3.666 0.024 -0.797
H 2.260 5.687 -0.774
H 1.043 -3.883 0.773
H -3.424 -1.348 0.285
H 2.250 -0.800 3.284
H -0.160 -1.334 3.681
H -1.896 1.281 0.494
C 2.011 -1.204 -1.392

Rotational constants (GHz): 0.320, 0.146, 0.133